## Computed proton affinities (isolated molecules, 298.15 K, ±2 kJ/mol)

### C#CC(c1nccc(S)n1)C1CCC(NO)CN1

ion formed	atom	proton affinity (kJ/mol)
C#CC(c1nccc(S)n1)C1CCC(NO)C[NH2+]1	N	1023.2
C#CC(c1nc(S)cc[nH+]1)C1CCC(NO)CN1	N	987.4
C#CC(c1nccc(S)[nH+]1)C1CCC(NO)CN1	N	978.6
C#CC(c1nccc([SH2+])n1)C1CCC(NO)CN1	S	752.8

### Oc1ccc(-c2ccccc2)nc1

ion formed	atom	proton affinity (kJ/mol)
Oc1ccc(-c2ccccc2)[nH+]c1	N	956.2
[OH2+]c1ccc(-c2ccccc2)nc1	O	731.0

### C#Cc1[nH]ncc1F

ion formed	atom	proton affinity (kJ/mol)
C#Cc1[nH][nH+]cc1F	N	862.3